Electron affinities of radicals, calculated (gas phase, 298.15 K, ±0.02 eV)

radical              anion                 electron affinity (eV)
[NH]C1CCC(Br)C1      [NH-]C1CCC(Br)C1      1.214
CC[CH]C(=O)CC(C)=O   CC[CH-]C(=O)CC(C)=O   2.118
CCCC(=O)[CH]C(C)=O   CCCC(=O)[CH-]C(C)=O   2.825
[CH2]C(=O)CC(=O)CCC  [CH2-]C(=O)CC(=O)CCC  2.249
[NH]C(=O)C=CC(=O)O   [NH-]C(=O)C=CC(=O)O   4.109
NC(=O)C=CC([O])=O    NC(=O)C=CC(=O)[O-]    4.155